Computed reaction enthalpies from bond strengths (isolated molecules, 298.15 K, bond dissociation enthalpies in kJ/mol, machine-learned potential, ±2 kJ/mol)

O=C(c1cccs1)C1CO1 + chloromethane (CCl) → acetyloxirane (CC(=O)C1CO1) + 2-chlorothiophene (Clc1cccs1)
Broken: C-C in O=C(c1cccs1)C1CO1 435, C-Cl in chloromethane (CCl) 350
Formed: C-C in acetyloxirane (CC(=O)C1CO1) 363, C-Cl in 2-chlorothiophene (Clc1cccs1) 409
ΔH = 785 - 772 = 13 kJ/mol

O=CCOCBr + hydrogen ([H][H]) → COCC=O + hydrogen bromide (Br)
Broken: C-Br in O=CCOCBr 289, H-H in hydrogen ([H][H]) 435
Formed: C-H in COCC=O 404, Br-H in hydrogen bromide (Br) 365
ΔH = 724 - 769 = -45 kJ/mol

CC(=O)c1ccnc(C(C)C)n1 + hydrogen peroxide (OO) → CC(=O)c1ccnc(C(C)O)n1 + methanol (CO)
Broken: C-C in CC(=O)c1ccnc(C(C)C)n1 326, O-O in hydrogen peroxide (OO) 210
Formed: C-O in CC(=O)c1ccnc(C(C)O)n1 357, C-O in methanol (CO) 384
ΔH = 536 - 741 = -205 kJ/mol